# Calculated isomers of C9H19BN2O4S (gas phase, 298.15 K, from a machine-learned potential, ±0.012 eV)

isomer: ΔH relative to the lowest isomer listed (eV)
- CCO[C@@H]1[C@H]2NCS[C@@H]2[C@@H](CCO)N1B(O)O: 0.623
- CCO[C@@H]1[C@@H]2NCS[C@H]2[C@H](CCO)N1B(O)O: 0.236
- CCO[C@@H]1[C@@H]2NCS[C@@H]2[C@H](CCO)N1B(O)O: 0.000